## Electron affinities of radicals (computed, gas phase, 298.15 K, from a machine-learned potential, ±0.5 kcal/mol)

| radical | anion | electron affinity (kcal/mol) |
| --- | --- | --- |
| CCC=CC(=O)[CH]CC#N | CCC=CC(=O)[CH-]CC#N | 56.5 |
| CCC=CC(=O)C[CH]C#N | CCC=CC(=O)C[CH-]C#N | 43.5 |
| CCC=CC(=O)[CH]COC | CCC=CC(=O)[CH-]COC | 49.2 |
| CCC=CC(=O)[CH]Cc1ccccc1 | CCC=CC(=O)[CH-]Cc1ccccc1 | 48.7 |
| CCC=CC(=O)[CH]F | CCC=CC(=O)[CH-]F | 43.8 |
| [CH2]C(=O)OCC(=O)C=CCC | [CH2-]C(=O)OCC(=O)C=CCC | 49.8 |
| CC[CH]C(=O)C=CCOC | CC[CH-]C(=O)C=CCOC | 44.3 |
| CC[CH]C(=O)C=CCc1ccccc1 | CC[CH-]C(=O)C=CCc1ccccc1 | 46.7 |
| CC[CH]C(=O)C=Cc1ccccc1 | CC[CH-]C(=O)C=Cc1ccccc1 | 47.8 |